# Calculated enthalpies of isomers (gas phase, 298.15 K, machine-learned potential, ±0.3 kcal/mol)

## C11H16BN5O3S2

isomer: enthalpy above the lowest of these (kcal/mol)
C#C[C@]1(/C=N/O)CS[C@@H](Sc2nnn[nH]2)CCC[C@@H]1B(O)O: 0.0
C#C[C@]1(/C=N/O)CS[C@H](Sc2nnn[nH]2)CCC[C@H]1B(O)O: 0.6
C#C[C@]1(/C=N\O)CS[C@H](Sc2nnn[nH]2)CCC[C@H]1B(O)O: 2.3
C#C[C@]1(/C=N/O)CS[C@@H](Sc2nnn[nH]2)CCC[C@H]1B(O)O: 3.7

## C19H23N3

C#C[C@H]1Cc2nc(C#C[C@H]3CCNC3)nc(C(C)(C)C)c2C1: 0.0
C#C[C@H]1Cc2nc(C#C[C@@H]3CCNC3)nc(C(C)(C)C)c2C1: 0.0